Bond dissociation enthalpy by substituent (computed, gas phase, 298.15 K, ±3 kJ/mol)

| substituent | molecule | product | bond dissociation enthalpy (kJ/mol) |
| --- | --- | --- | --- |
| amino | CC(=O)NCNC(=O)c1cccc(N)c1 | CC(=O)NC[NH] + Nc1cccc([C]=O)c1 | 414 |
| isopropyl | CC(=O)NCNC(=O)c1cccc(C(C)C)c1 | CC(=O)NC[NH] + CC(C)c1cccc([C]=O)c1 | 414 |
| methyl | CC(=O)NCNC(=O)c1cccc(C)c1 | CC(=O)NC[NH] + Cc1cccc([C]=O)c1 | 414 |
| ethyl | CCc1cccc(C(=O)NCNC(C)=O)c1 | CCc1cccc([C]=O)c1 + CC(=O)NC[NH] | 414 |
| H | CC(=O)NCNC(=O)c1ccccc1 | CC(=O)NC[NH] + O=[C]c1ccccc1 | 415 |
| vinyl | C=Cc1cccc(C(=O)NCNC(C)=O)c1 | C=Cc1cccc([C]=O)c1 + CC(=O)NC[NH] | 415 |
| acetoxy | CC(=O)NCNC(=O)c1cccc(OC(C)=O)c1 | CC(=O)NC[NH] + CC(=O)Oc1cccc([C]=O)c1 | 415 |
| tert-butyl | CC(=O)NCNC(=O)c1cccc(C(C)(C)C)c1 | CC(=O)NC[NH] + CC(C)(C)c1cccc([C]=O)c1 | 415 |
| cyclopropyl | CC(=O)NCNC(=O)c1cccc(C2CC2)c1 | CC(=O)NC[NH] + O=[C]c1cccc(C2CC2)c1 | 415 |
| aminomethyl | CC(=O)NCNC(=O)c1cccc(CN)c1 | CC(=O)NC[NH] + NCc1cccc([C]=O)c1 | 415 |
| methoxy | COc1cccc(C(=O)NCNC(C)=O)c1 | COc1cccc([C]=O)c1 + CC(=O)NC[NH] | 415 |
| hydroxymethyl | CC(=O)NCNC(=O)c1cccc(CO)c1 | CC(=O)NC[NH] + O=[C]c1cccc(CO)c1 | 415 |
| methylthio | CSc1cccc(C(=O)NCNC(C)=O)c1 | CSc1cccc([C]=O)c1 + CC(=O)NC[NH] | 415 |
| ethynyl | C#Cc1cccc(C(=O)NCNC(C)=O)c1 | C#Cc1cccc([C]=O)c1 + CC(=O)NC[NH] | 416 |
| carbamoyl | CC(=O)NCNC(=O)c1cccc(C(N)=O)c1 | CC(=O)NC[NH] + NC(=O)c1cccc([C]=O)c1 | 416 |
| acetamido | CC(=O)NCNC(=O)c1cccc(NC(C)=O)c1 | CC(=O)NC[NH] + CC(=O)Nc1cccc([C]=O)c1 | 417 |
| fluoro | CC(=O)NCNC(=O)c1cccc(F)c1 | CC(=O)NC[NH] + O=[C]c1cccc(F)c1 | 417 |
| formyl | CC(=O)NCNC(=O)c1cccc(C=O)c1 | CC(=O)NC[NH] + O=[C]c1cccc(C=O)c1 | 417 |
| trifluoromethyl | CC(=O)NCNC(=O)c1cccc(C(F)(F)F)c1 | CC(=O)NC[NH] + O=[C]c1cccc(C(F)(F)F)c1 | 418 |
| cyano | CC(=O)NCNC(=O)c1cccc(C#N)c1 | CC(=O)NC[NH] + N#Cc1cccc([C]=O)c1 | 419 |